# Effects of one substituent (calculated, gas phase, 298.15 K, ±0.03 eV)

## Bond dissociation enthalpy

substituent,molecule,product,bond dissociation enthalpy (eV)
methoxy,COCOC(=O)NCCc1ccccc1,COCOC(=O)N[CH]Cc1ccccc1 + [H],4.024
amino,NCOC(=O)NCCc1ccccc1,NCOC(=O)N[CH]Cc1ccccc1 + [H],4.075
dimethylamino,CN(C)COC(=O)NCCc1ccccc1,CN(C)COC(=O)N[CH]Cc1ccccc1 + [H],4.075
H,COC(=O)NCCc1ccccc1,COC(=O)N[CH]Cc1ccccc1 + [H],4.078
isopropyl,CC(C)COC(=O)NCCc1ccccc1,CC(C)COC(=O)N[CH]Cc1ccccc1 + [H],4.078
formyl,O=CCOC(=O)NCCc1ccccc1,O=CCOC(=O)N[CH]Cc1ccccc1 + [H],4.079
acetamido,CC(=O)NCOC(=O)NCCc1ccccc1,CC(=O)NCOC(=O)N[CH]Cc1ccccc1 + [H],4.080
methyl,CCOC(=O)NCCc1ccccc1,CCOC(=O)N[CH]Cc1ccccc1 + [H],4.080
vinyl,C=CCOC(=O)NCCc1ccccc1,C=CCOC(=O)N[CH]Cc1ccccc1 + [H],4.083
aminomethyl,NCCOC(=O)NCCc1ccccc1,NCCOC(=O)N[CH]Cc1ccccc1 + [H],4.086
ethyl,CCCOC(=O)NCCc1ccccc1,CCCOC(=O)N[CH]Cc1ccccc1 + [H],4.087
ethynyl,C#CCOC(=O)NCCc1ccccc1,C#CCOC(=O)N[CH]Cc1ccccc1 + [H],4.089
methylthio,CSCOC(=O)NCCc1ccccc1,CSCOC(=O)N[CH]Cc1ccccc1 + [H],4.091
tert-butyl,CC(C)(C)COC(=O)NCCc1ccccc1,CC(C)(C)COC(=O)N[CH]Cc1ccccc1 + [H],4.092
hydroxymethyl,O=C(NCCc1ccccc1)OCCO,O=C(N[CH]Cc1ccccc1)OCCO + [H],4.096
mercapto,O=C(NCCc1ccccc1)OCS,O=C(N[CH]Cc1ccccc1)OCS + [H],4.108
methylsulfonyl,CS(=O)(=O)COC(=O)NCCc1ccccc1,CS(=O)(=O)COC(=O)N[CH]Cc1ccccc1 + [H],4.109
cyclopropyl,O=C(NCCc1ccccc1)OCC1CC1,O=C(N[CH]Cc1ccccc1)OCC1CC1 + [H],4.112
trifluoromethyl,O=C(NCCc1ccccc1)OCC(F)(F)F,O=C(N[CH]Cc1ccccc1)OCC(F)(F)F + [H],4.124
cyano,N#CCOC(=O)NCCc1ccccc1,N#CCOC(=O)N[CH]Cc1ccccc1 + [H],4.133
methoxycarbonyl,COC(=O)COC(=O)NCCc1ccccc1,COC(=O)COC(=O)N[CH]Cc1ccccc1 + [H],4.133
nitro,O=C(NCCc1ccccc1)OC[N+](=O)[O-],O=C(N[CH]Cc1ccccc1)OC[N+](=O)[O-] + [H],4.149
carbamoyl,NC(=O)COC(=O)NCCc1ccccc1,NC(=O)COC(=O)N[CH]Cc1ccccc1 + [H],4.151
carboxy,O=C(O)COC(=O)NCCc1ccccc1,O=C(O)COC(=O)N[CH]Cc1ccccc1 + [H],4.151
hydroxy,O=C(NCCc1ccccc1)OCO,O=C(N[CH]Cc1ccccc1)OCO + [H],4.158
acetyl,CC(=O)COC(=O)NCCc1ccccc1,CC(=O)COC(=O)N[CH]Cc1ccccc1 + [H],4.159
chloro,O=C(NCCc1ccccc1)OCCl,O=C(N[CH]Cc1ccccc1)OCCl + [H],4.171
bromo,O=C(NCCc1ccccc1)OCBr,O=C(N[CH]Cc1ccccc1)OCBr + [H],4.186
acetoxy,CC(=O)OCOC(=O)NCCc1ccccc1,CC(=O)OCOC(=O)N[CH]Cc1ccccc1 + [H],4.187
fluoro,O=C(NCCc1ccccc1)OCF,O=C(N[CH]Cc1ccccc1)OCF + [H],4.196

## Deprotonation enthalpy

substituent,molecule,product,deprotonation enthalpy (eV)
acetamido,CC(=O)NC(N)C(=O)OC[N+](=O)[O-],CC(=O)NC(N)C(=O)O[CH-][N+](=O)[O-],14.645
carboxy,NC(C(=O)O)C(=O)OC[N+](=O)[O-],NC(C(=O)O)C(=O)O[CH-][N+](=O)[O-],14.689
methylsulfonyl,CS(=O)(=O)C(N)C(=O)OC[N+](=O)[O-],CS(=O)(=O)C(N)C(=O)O[CH-][N+](=O)[O-],14.744
cyano,N#CC(N)C(=O)OC[N+](=O)[O-],N#CC(N)C(=O)O[CH-][N+](=O)[O-],14.800
nitro,NC(C(=O)OC[N+](=O)[O-])[N+](=O)[O-],NC(C(=O)O[CH-][N+](=O)[O-])[N+](=O)[O-],14.843
hydroxy,NC(O)C(=O)OC[N+](=O)[O-],NC(O)C(=O)O[CH-][N+](=O)[O-],14.853
acetyl,CC(=O)C(N)C(=O)OC[N+](=O)[O-],CC(=O)C(N)C(=O)O[CH-][N+](=O)[O-],14.887
ethynyl,C#CC(N)C(=O)OC[N+](=O)[O-],C#CC(N)C(=O)O[CH-][N+](=O)[O-],14.909
trifluoromethyl,NC(C(=O)OC[N+](=O)[O-])C(F)(F)F,NC(C(=O)O[CH-][N+](=O)[O-])C(F)(F)F,14.915
formyl,NC(C=O)C(=O)OC[N+](=O)[O-],NC(C=O)C(=O)O[CH-][N+](=O)[O-],14.921
mercapto,NC(S)C(=O)OC[N+](=O)[O-],NC(S)C(=O)O[CH-][N+](=O)[O-],14.950
chloro,NC(Cl)C(=O)OC[N+](=O)[O-],NC(Cl)C(=O)O[CH-][N+](=O)[O-],14.965
aminomethyl,NCC(N)C(=O)OC[N+](=O)[O-],NCC(N)C(=O)O[CH-][N+](=O)[O-],14.982
carbamoyl,NC(=O)C(N)C(=O)OC[N+](=O)[O-],NC(=O)C(N)C(=O)O[CH-][N+](=O)[O-],14.996
methoxycarbonyl,COC(=O)C(N)C(=O)OC[N+](=O)[O-],COC(=O)C(N)C(=O)O[CH-][N+](=O)[O-],15.013
hydroxymethyl,NC(CO)C(=O)OC[N+](=O)[O-],NC(CO)C(=O)O[CH-][N+](=O)[O-],15.020
methylthio,CSC(N)C(=O)OC[N+](=O)[O-],CSC(N)C(=O)O[CH-][N+](=O)[O-],15.037
benzyl,NC(Cc1ccccc1)C(=O)OC[N+](=O)[O-],NC(Cc1ccccc1)C(=O)O[CH-][N+](=O)[O-],15.054
acetoxy,CC(=O)OC(N)C(=O)OC[N+](=O)[O-],CC(=O)OC(N)C(=O)O[CH-][N+](=O)[O-],15.072
bromo,NC(Br)C(=O)OC[N+](=O)[O-],NC(Br)C(=O)O[CH-][N+](=O)[O-],15.072
amino,NC(N)C(=O)OC[N+](=O)[O-],NC(N)C(=O)O[CH-][N+](=O)[O-],15.083
fluoro,NC(F)C(=O)OC[N+](=O)[O-],NC(F)C(=O)O[CH-][N+](=O)[O-],15.092
H,NCC(=O)OC[N+](=O)[O-],NCC(=O)O[CH-][N+](=O)[O-],15.097
dimethylamino,CN(C)C(N)C(=O)OC[N+](=O)[O-],CN(C)C(N)C(=O)O[CH-][N+](=O)[O-],15.107
phenyl,NC(C(=O)OC[N+](=O)[O-])c1ccccc1,NC(C(=O)O[CH-][N+](=O)[O-])c1ccccc1,15.122
methoxy,COC(N)C(=O)OC[N+](=O)[O-],COC(N)C(=O)O[CH-][N+](=O)[O-],15.138
tert-butyl,CC(C)(C)C(N)C(=O)OC[N+](=O)[O-],CC(C)(C)C(N)C(=O)O[CH-][N+](=O)[O-],15.174
ethyl,CCC(N)C(=O)OC[N+](=O)[O-],CCC(N)C(=O)O[CH-][N+](=O)[O-],15.175
methyl,CC(N)C(=O)OC[N+](=O)[O-],CC(N)C(=O)O[CH-][N+](=O)[O-],15.187
cyclopropyl,NC(C(=O)OC[N+](=O)[O-])C1CC1,NC(C(=O)O[CH-][N+](=O)[O-])C1CC1,15.188
vinyl,C=CC(N)C(=O)OC[N+](=O)[O-],C=CC(N)C(=O)O[CH-][N+](=O)[O-],15.199
isopropyl,CC(C)C(N)C(=O)OC[N+](=O)[O-],CC(C)C(N)C(=O)O[CH-][N+](=O)[O-],15.211

## Oxime formation with NO

substituent,molecule,product,reaction enthalpy (eV)
carbamoyl,COC(=O)c1cccc(C(=O)CC(N)=O)c1,COC(=O)c1cccc(C(CC(N)=O)=NO)c1 + O,-0.514
nitro,COC(=O)c1cccc(C(=O)C[N+](=O)[O-])c1,COC(=O)c1cccc(C(C[N+](=O)[O-])=NO)c1 + O,-0.491
bromo,COC(=O)c1cccc(C(=O)CBr)c1,COC(=O)c1cccc(C(CBr)=NO)c1 + O,-0.487
trifluoromethyl,COC(=O)c1cccc(C(=O)CC(F)(F)F)c1,COC(=O)c1cccc(C(CC(F)(F)F)=NO)c1 + O,-0.482
chloro,COC(=O)c1cccc(C(=O)CCl)c1,COC(=O)c1cccc(C(CCl)=NO)c1 + O,-0.481
mercapto,COC(=O)c1cccc(C(=O)CS)c1,COC(=O)c1cccc(C(CS)=NO)c1 + O,-0.469
fluoro,COC(=O)c1cccc(C(=O)CF)c1,COC(=O)c1cccc(C(CF)=NO)c1 + O,-0.467
methoxycarbonyl,COC(=O)CC(=O)c1cccc(C(=O)OC)c1,COC(=O)CC(=NO)c1cccc(C(=O)OC)c1 + O,-0.465
cyano,COC(=O)c1cccc(C(=O)CC#N)c1,COC(=O)c1cccc(C(CC#N)=NO)c1 + O,-0.458
methoxy,COCC(=O)c1cccc(C(=O)OC)c1,COCC(=NO)c1cccc(C(=O)OC)c1 + O,-0.457
vinyl,C=CCC(=O)c1cccc(C(=O)OC)c1,C=CCC(=NO)c1cccc(C(=O)OC)c1 + O,-0.455
dimethylamino,COC(=O)c1cccc(C(=O)CN(C)C)c1,COC(=O)c1cccc(C(CN(C)C)=NO)c1 + O,-0.451
ethynyl,C#CCC(=O)c1cccc(C(=O)OC)c1,C#CCC(=NO)c1cccc(C(=O)OC)c1 + O,-0.442
methylthio,COC(=O)c1cccc(C(=O)CSC)c1,COC(=O)c1cccc(C(CSC)=NO)c1 + O,-0.439
H,COC(=O)c1cccc(C(C)=O)c1,COC(=O)c1cccc(C(C)=NO)c1 + O,-0.438
ethyl,CCCC(=O)c1cccc(C(=O)OC)c1,CCCC(=NO)c1cccc(C(=O)OC)c1 + O,-0.438
acetoxy,COC(=O)c1cccc(C(=O)COC(C)=O)c1,COC(=O)c1cccc(C(COC(C)=O)=NO)c1 + O,-0.422
isopropyl,COC(=O)c1cccc(C(=O)CC(C)C)c1,COC(=O)c1cccc(C(CC(C)C)=NO)c1 + O,-0.410
methyl,CCC(=O)c1cccc(C(=O)OC)c1,CCC(=NO)c1cccc(C(=O)OC)c1 + O,-0.407
acetamido,COC(=O)c1cccc(C(=O)CNC(C)=O)c1,COC(=O)c1cccc(C(CNC(C)=O)=NO)c1 + O,-0.406
carboxy,COC(=O)c1cccc(C(=O)CC(=O)O)c1,COC(=O)c1cccc(C(CC(=O)O)=NO)c1 + O,-0.395
methylsulfonyl,COC(=O)c1cccc(C(=O)CS(C)(=O)=O)c1,COC(=O)c1cccc(C(CS(C)(=O)=O)=NO)c1 + O,-0.389
cyclopropyl,COC(=O)c1cccc(C(=O)CC2CC2)c1,COC(=O)c1cccc(C(CC2CC2)=NO)c1 + O,-0.385
aminomethyl,COC(=O)c1cccc(C(=O)CCN)c1,COC(=O)c1cccc(C(CCN)=NO)c1 + O,-0.383
tert-butyl,COC(=O)c1cccc(C(=O)CC(C)(C)C)c1,COC(=O)c1cccc(C(CC(C)(C)C)=NO)c1 + O,-0.381
amino,COC(=O)c1cccc(C(=O)CN)c1,COC(=O)c1cccc(C(CN)=NO)c1 + O,-0.380
hydroxymethyl,COC(=O)c1cccc(C(=O)CCO)c1,COC(=O)c1cccc(C(CCO)=NO)c1 + O,-0.328
hydroxy,COC(=O)c1cccc(C(=O)CO)c1,COC(=O)c1cccc(C(CO)=NO)c1 + O,-0.314